Bonds broken and formed, calculated (gas phase, 298.15 K, bond dissociation enthalpies in kJ/mol, from a machine-learned potential, ±2 kJ/mol)

C=CCNC(=O)OCC=O + Cl → C=CC(Cl)NC(=O)OCC=O + [H][H]; broken C-H in C=CCNC(=O)OCC=O 334.6, Cl-H in Cl 431.1; formed C-Cl in C=CC(Cl)NC(=O)OCC=O 272.4, H-H in [H][H] 435.4; ΔH 765.7 - 707.8 = 57.9 kJ/mol